Conformers of O=C[C@@H](/C=C\c1ccc(C(F)(F)F)cc1)CCO (computed, gas phase, atoms numbered as in the SMILES, hydrogens last, machine-learned potential, ±0.4 kJ/mol)

{"conformer": "1", "shape": "O1-C2-C3-C4 -118°; C2-C3-C4-C5 -124°; C4-C5-C6-C7 141°; C8-C9-C10-F11 -61°; C2-C3-C16-C17 75°", "relative_energy_kj_per_mol": 0.00}
{"conformer": "2", "shape": "O1-C2-C3-C4 108°; C2-C3-C4-C5 -113°; C4-C5-C6-C7 -135°; C8-C9-C10-F11 161°; C2-C3-C16-C17 -178°", "relative_energy_kj_per_mol": 3.99}
{"conformer": "3", "shape": "O1-C2-C3-C4 10°; C2-C3-C4-C5 -107°; C4-C5-C6-C7 48°; C8-C9-C10-F11 105°; C2-C3-C16-C17 167°", "relative_energy_kj_per_mol": 4.49}
{"conformer": "4", "shape": "O1-C2-C3-C4 110°; C2-C3-C4-C5 -103°; C4-C5-C6-C7 39°; C8-C9-C10-F11 65°; C2-C3-C16-C17 175°", "relative_energy_kj_per_mol": 8.03}
{"conformer": "5", "shape": "O1-C2-C3-C4 -142°; C2-C3-C4-C5 30°; C4-C5-C6-C7 42°; C8-C9-C10-F11 93°; C2-C3-C16-C17 177°", "relative_energy_kj_per_mol": 11.12}